Enthalpies of isomers, calculated (gas phase, 298.15 K)

C15H21NS (±3 kJ/mol)

isomer: enthalpy above the lowest of these (kJ/mol)
- c1cncc(CS[C@@H]2CCC[C@@H]3CCC[C@H]32)c1: 0.0
- c1ccc2c(c1)CCN[C@@H](SCC1CCC1)C2: 103.6
- c1ccc(CC[C@@H]2NCCCC[C@H]3S[C@@H]23)cc1: 73.7

C12H20Si (±1 kJ/mol)

- CC#C[C@@H]1CCC=C[C@H]1[Si](C)(C)C: 0.0
- CC#C[C@@H]1CCC=C[C@@H]1[Si](C)(C)C: 0.7

C5H8F3NO2 (±0.9 kJ/mol)

- COC[C@@H]1N[C@@H]1OC(F)(F)F: 6.9
- COC[C@@H]1N[C@H]1OC(F)(F)F: 0.0

C12H15N (±1 kJ/mol)

- C=CCC/N=C\c1ccc(C)cc1: 24.6
- C=CCC/N=C/c1ccc(C)cc1: 0.0

C13H13NO (±1 kJ/mol)

- C#CC(=C)CO/C=C/c1ccc(N)cc1: 3.2
- C#CC(=C)CO/C=C\c1ccc(N)cc1: 0.0

C10H18N6O4S (±1.3 kJ/mol)

- CN[C@@H]1CN[C@@H](Oc2noc(S(N)(=O)=O)n2)[C@@H]2CCN[C@@H]21: 5.7
- CN[C@@H]1CN[C@H](Oc2noc(S(N)(=O)=O)n2)[C@@H]2CCN[C@@H]21: 22.6
- CN[C@@H]1CN[C@H](Oc2noc(S(N)(=O)=O)n2)[C@@H]2CCN[C@H]21: 0.0
- CN[C@@H]1CN[C@@H](Oc2noc(S(N)(=O)=O)n2)[C@H]2CCN[C@H]21: 14.9

C8H12O2 (±0.8 kJ/mol)

- C=CCO[C@@H](C=C)[C@H]1CO1: 1.4
- C=CCO[C@@H](C=C)[C@@H]1CO1: 0.0

C7H8FNS (±1.9 kJ/mol)

- CSc1ncccc1CF: 0.0
- FC[C@@H]1N[C@H]1c1cccs1: 119.3